Geometry and vibrations of O=C1CC[C@@H](C2CC2)C[C@H]1Cc1ccccc1, C16H20O, computed (isolated molecules, Å, at the energy minimum):

37
O=C1CC[C@@H](C2CC2)C[C@H]1Cc1ccccc1
O 1.93 -0.16 3.14
C 1.26 -0.69 2.28
C 0.50 -1.97 2.53
C -0.98 -1.79 2.18
C -1.16 -1.25 0.76
C -2.62 -1.07 0.42
C -3.05 -1.15 -1.01
C -3.42 -2.25 -0.05
C -0.39 0.05 0.58
C 1.11 -0.11 0.89
C 1.89 1.19 0.72
C 1.83 1.70 -0.69
C 1.05 2.81 -1.03
C 0.96 3.25 -2.34
C 1.66 2.59 -3.35
C 2.45 1.49 -3.03
C 2.53 1.05 -1.71
H 0.64 -2.26 3.57
H 0.92 -2.75 1.89
H -1.44 -1.08 2.88
H -1.51 -2.73 2.29
H -0.75 -1.99 0.06
H -3.14 -0.36 1.04
H -2.29 -1.36 -1.75
H -3.84 -0.49 -1.35
H -4.45 -2.34 0.26
H -2.89 -3.19 -0.16
H -0.81 0.81 1.26
H -0.52 0.42 -0.43
H 1.50 -0.86 0.19
H 2.93 1.01 1.01
H 1.50 1.93 1.41
H 0.50 3.32 -0.25
H 0.35 4.11 -2.58
H 1.59 2.94 -4.37
H 3.00 0.98 -3.80
H 3.15 0.20 -1.47

Vibrational wavenumbers, cm⁻¹: 26, 40, 46, 68, 82, 115, 144, 166, 204, 234, 274, 311, 351, 371, 410, 411, 436, 457, 498, 522, 561, 604, 629, 701, 712, 748, 776, 787, 814, 830, 850, 860, 875, 887, 898, 928, 936, 951, 987, 987, 1004, 1008, 1019, 1037, 1050, 1050, 1074, 1083, 1088, 1111, 1127, 1136, 1137, 1153, 1172, 1192, 1198, 1202, 1222, 1224, 1235, 1254, 1277, 1293, 1307, 1321, 1330, 1339, 1356, 1362, 1374, 1382, 1403, 1438, 1474, 1477, 1485, 1490, 1492, 1505, 1519, 1533, 1632, 1654, 1767, 2984, 2994, 3010, 3024, 3032, 3054, 3081, 3083, 3100, 3119, 3140, 3141, 3146, 3164, 3171, 3185, 3194, 3207, 3226, 3239
Zero-point energy: 848 kJ/mol
Entropy at 298.15 K (vibrations below 60 cm^-1 counted as 60): 523.9 J/(mol K)
Rotational constants (GHz): 0.608, 0.309, 0.227